# Reaction energies (computed, gas phase, 298.15 K, ±2 to 5 kJ/mol)

| reaction | type | heat of reaction (kJ/mol) | Gibbs energy of reaction (kJ/mol) | log10 K |
| --- | --- | --- | --- | --- |
| CCc1c(COc2cccc(O)c2)ncnc1C(O)C#N = CCc1c(C=O)ncnc1COc1cccc(O)c1 + hydrogen cyanide, C#N | reverse of the addition of hydrogen cyanide to the carbonyl group | 57 | 11 | -2.0 |
| CC(Cl)c1c(C=O)ncnc1COc1cccc(O)c1 + hydrogen chloride, Cl = CCc1c(C=O)ncnc1COc1cccc(O)c1 + chlorine, ClCl | reverse of the chlorination of a saturated carbon | 107 | 104 | -18.3 |
| CCc1c(COc2cccc(O)c2)ncnc1C(O)OC = CCc1c(C=O)ncnc1COc1cccc(O)c1 + methanol, CO | reverse of the addition of methanol to the carbonyl group | 53 | 0 | 0.1 |
| CCc1c(C=O)ncnc1C(Cl)Oc1cccc(O)c1 + hydrogen chloride, Cl = CCc1c(C=O)ncnc1COc1cccc(O)c1 + chlorine, ClCl | reverse of the chlorination of a saturated carbon | 122 | 120 | -21.1 |
| CCc1c(C=O)ncnc1COc1cc(O)ccc1[N+](=O)[O-] + water, O = CCc1c(C=O)ncnc1COc1cccc(O)c1 + nitric acid, O[N+](=O)[O-] | reverse of the nitration of the aromatic ring with nitric acid | 109 | 101 | -17.8 |
| CCc1c(C=O)ncnc1COc1cc(O)cc(Cl)c1 + hydrogen chloride, Cl = CCc1c(C=O)ncnc1COc1cccc(O)c1 + chlorine, ClCl | reverse of the chlorination of the aromatic ring | 122 | 119 | -20.8 |
| CCc1c(COc2cccc(O)c2)ncnc1C(O)O = CCc1c(C=O)ncnc1COc1cccc(O)c1 + water, O | reverse of the hydration of the carbonyl group | 33 | -15 | 2.7 |
| CCc1c(C)ncnc1C=O + COc1cccc(O)c1 = CCc1c(C=O)ncnc1COc1cccc(O)c1 + methane, C | reverse of the exchange of groups with methane | -13 | 3 | -0.5 |
| CCc1cc(CN)cc([N+](=O)[O-])n1 + water, O = CCc1cc(CN)ccn1 + nitric acid, O[N+](=O)[O-] | reverse of the nitration of the aromatic ring with nitric acid | 126 | 120 | -21.0 |
| CCc1cc(C(N)Cl)ccn1 + hydrogen chloride, Cl = CCc1cc(CN)ccn1 + chlorine, ClCl | reverse of the chlorination of a saturated carbon | 140 | 135 | -23.7 |
| CCc1cc(CN)cc(Cl)n1 + hydrogen chloride, Cl = CCc1cc(CN)ccn1 + chlorine, ClCl | reverse of the chlorination of the aromatic ring | 132 | 129 | -22.7 |
| CCc1cc(C)ccn1 + methylamine, CN = CCc1cc(CN)ccn1 + methane, C | reverse of the exchange of groups with methane | -16 | -6 | 1.0 |
| CC(Cl)c1cc(CN)ccn1 + hydrogen chloride, Cl = CCc1cc(CN)ccn1 + chlorine, ClCl | reverse of the chlorination of a saturated carbon | 127 | 123 | -21.5 |
| CCc1nccc(CN)c1[N+](=O)[O-] + water, O = CCc1cc(CN)ccn1 + nitric acid, O[N+](=O)[O-] | reverse of the nitration of the aromatic ring with nitric acid | 112 | 103 | -18.1 |
| CCc1cc(CN)c(Cl)cn1 + hydrogen chloride, Cl = CCc1cc(CN)ccn1 + chlorine, ClCl | reverse of the chlorination of the aromatic ring | 123 | 119 | -20.9 |
| O=[N+]([O-])OC(Cl)C1CC1 + hydrogen chloride, Cl = O=[N+]([O-])OCC1CC1 + chlorine, ClCl | reverse of the chlorination of a saturated carbon | 123 | 121 | -21.3 |
| methylcyclopropane, CC1CC1 + methyl nitrate, CO[N+](=O)[O-] = O=[N+]([O-])OCC1CC1 + methane, C | reverse of the exchange of groups with methane | -23 | -15 | 2.6 |
| hydroxymethylcyclopropane, OCC1CC1 + nitric acid, O[N+](=O)[O-] = O=[N+]([O-])OCC1CC1 + water, O | reverse of the hydrolysis of the nitrate | -25 | -19 | 3.4 |
| CC(C)CO[N+](=O)[O-] = O=[N+]([O-])OCC1CC1 + hydrogen, [H][H] | reverse of the opening of the three-membered ring with hydrogen | 159 | 127 | -22.2 |
| O=[N+]([O-])OCC1CC1Cl + hydrogen chloride, Cl = O=[N+]([O-])OCC1CC1 + chlorine, ClCl | reverse of the chlorination of a saturated carbon | 112 | 109 | -19.0 |
| CCCCO[N+](=O)[O-] = O=[N+]([O-])OCC1CC1 + hydrogen, [H][H] | reverse of the opening of the three-membered ring with hydrogen | 152 | 121 | -21.1 |
| ClC(SSCOc1ccccc1)c1cccs1 + hydrogen chloride, Cl = c1ccc(OCSSCc2cccs2)cc1 + chlorine, ClCl | reverse of the chlorination of a saturated carbon | 114 | 111 | -19.4 |
| ClC(Oc1ccccc1)SSCc1cccs1 + hydrogen chloride, Cl = c1ccc(OCSSCc2cccs2)cc1 + chlorine, ClCl | reverse of the chlorination of a saturated carbon | 115 | 113 | -19.9 |
| CSSCOc1ccccc1 + 2-methylthiophene, Cc1cccs1 = c1ccc(OCSSCc2cccs2)cc1 + methane, C | reverse of the exchange of groups with methane | -23 | -6 | 1.0 |
| O=[N+]([O-])c1ccccc1OCSSCc1cccs1 + water, O = c1ccc(OCSSCc2cccs2)cc1 + nitric acid, O[N+](=O)[O-] | reverse of the nitration of the aromatic ring with nitric acid | 104 | 96 | -16.7 |
| Clc1cccc(OCSSCc2cccs2)c1 + hydrogen chloride, Cl = c1ccc(OCSSCc2cccs2)cc1 + chlorine, ClCl | reverse of the chlorination of the aromatic ring | 119 | 116 | -20.3 |
| Clc1ccc(OCSSCc2cccs2)cc1 + hydrogen chloride, Cl = c1ccc(OCSSCc2cccs2)cc1 + chlorine, ClCl | reverse of the chlorination of the aromatic ring | 113 | 111 | -19.5 |
| O=[N+]([O-])c1ccc(CSSCOc2ccccc2)s1 + water, O = c1ccc(OCSSCc2cccs2)cc1 + nitric acid, O[N+](=O)[O-] | reverse of the nitration of the aromatic ring with nitric acid | 113 | 104 | -18.3 |
| SCOc1ccccc1 + SCc1cccs1 = c1ccc(OCSSCc2cccs2)cc1 + hydrogen, [H][H] | reverse of the cleavage of the disulfide with hydrogen | 3 | 27 | -4.7 |
| CC(=O)NC(Cl)(CP(C)C)C(=O)O + hydrogen chloride, Cl = CC(=O)NC(CP(C)C)C(=O)O + chlorine, ClCl | reverse of the chlorination of a saturated carbon | 102 | 98 | -17.1 |
| CC(=O)NCCP(C)C + acetic acid, CC(=O)O = CC(=O)NC(CP(C)C)C(=O)O + methane, C | reverse of the exchange of groups with methane | -17 | -3 | 0.6 |
| CC(=O)NC(C)CP(C)C + formic acid, O=CO = CC(=O)NC(CP(C)C)C(=O)O + methane, C | reverse of the exchange of groups with methane | -36 | -26 | 4.5 |
| CC(=O)NCCP(C)C + carbon dioxide, O=C=O = CC(=O)NC(CP(C)C)C(=O)O | reverse of the loss of carbon dioxide | 21 | 68 | -12.0 |
| CC(=O)NC(C(=O)O)C(Cl)P(C)C + hydrogen chloride, Cl = CC(=O)NC(CP(C)C)C(=O)O + chlorine, ClCl | reverse of the chlorination of a saturated carbon | 117 | 111 | -19.4 |
| acetic acid, CC(=O)O + CP(C)CC(N)C(=O)O = CC(=O)NC(CP(C)C)C(=O)O + water, O | reverse of the hydrolysis of the C(=O)-N bond | -22 | -16 | 2.7 |
| COC(=O)C(CP(C)C)NC(C)=O + water, O = CC(=O)NC(CP(C)C)C(=O)O + methanol, CO | reverse of the esterification with methanol | 19 | 16 | -2.8 |
| CNC(=O)C(CP(C)C)NC(C)=O + water, O = CC(=O)NC(CP(C)C)C(=O)O + methylamine, CN | reverse of the condensation of the acid with methylamine | 42 | 40 | -7.0 |
| CS(=O)(=O)c1nc(C(N)=O)[nH]c1Cl + hydrogen chloride, Cl = CS(=O)(=O)c1c[nH]c(C(N)=O)n1 + chlorine, ClCl | reverse of the chlorination of the aromatic ring | 95 | 92 | -16.2 |
| Cc1nc(S(C)(=O)=O)c[nH]1 + formamide, NC=O = CS(=O)(=O)c1c[nH]c(C(N)=O)n1 + methane, C | reverse of the exchange of groups with methane | -46 | -33 | 5.7 |
| NC(=O)c1nc(S(=O)(=O)CCl)c[nH]1 + hydrogen chloride, Cl = CS(=O)(=O)c1c[nH]c(C(N)=O)n1 + chlorine, ClCl | reverse of the chlorination of a saturated carbon | 97 | 94 | -16.5 |
| CS(=O)(=O)c1c[nH]c(C(=O)O)n1 + ammonia, N = CS(=O)(=O)c1c[nH]c(C(N)=O)n1 + water, O | reverse of the hydrolysis of the C(=O)-N bond | -25 | -26 | 4.6 |
| CS(=O)(=O)c1nc(C(N)=O)[nH]c1[N+](=O)[O-] + water, O = CS(=O)(=O)c1c[nH]c(C(N)=O)n1 + nitric acid, O[N+](=O)[O-] | reverse of the nitration of the aromatic ring with nitric acid | 77 | 70 | -12.2 |
| Oc1cnn(C(Cl)n2ccnc2)n1 + hydrogen chloride, Cl = Oc1cnn(Cn2ccnc2)n1 + chlorine, ClCl | reverse of the chlorination of a saturated carbon | 102 | 99 | -17.3 |
| Oc1cnn(Cn2cncc2Cl)n1 + hydrogen chloride, Cl = Oc1cnn(Cn2ccnc2)n1 + chlorine, ClCl | reverse of the chlorination of the aromatic ring | 107 | 104 | -18.2 |
| O=[N+]([O-])c1nn(Cn2ccnc2)nc1O + water, O = Oc1cnn(Cn2ccnc2)n1 + nitric acid, O[N+](=O)[O-] | reverse of the nitration of the aromatic ring with nitric acid | 106 | 97 | -17.0 |
| Oc1cnn(Cn2cnc(Cl)c2)n1 + hydrogen chloride, Cl = Oc1cnn(Cn2ccnc2)n1 + chlorine, ClCl | reverse of the chlorination of the aromatic ring | 116 | 113 | -19.7 |
| O=[N+]([O-])c1cn(Cn2ncc(O)n2)cn1 + water, O = Oc1cnn(Cn2ccnc2)n1 + nitric acid, O[N+](=O)[O-] | reverse of the nitration of the aromatic ring with nitric acid | 116 | 109 | -19.1 |
| CC(=O)CCC=O + carbon dioxide, O=C=O = O=CCCC(=O)CC(=O)O | reverse of the loss of carbon dioxide | 37 | 85 | -15.0 |
| N#CC(O)(CCC=O)CC(=O)O = O=CCCC(=O)CC(=O)O + hydrogen cyanide, C#N | reverse of the addition of hydrogen cyanide to the carbonyl group | 44 | -2 | 0.4 |
| CN=C(CCC=O)CC(=O)O + water, O = O=CCCC(=O)CC(=O)O + methylamine, CN | reverse of the imine formation with methylamine | -1 | -3 | 0.6 |
| COC(O)CCC(=O)CC(=O)O = O=CCCC(=O)CC(=O)O + methanol, CO | reverse of the addition of methanol to the carbonyl group | 45 | -9 | 1.6 |
| O=C(O)CCC(=O)CC(=O)O + water, O = O=CCCC(=O)CC(=O)O + hydrogen peroxide, OO | reverse of the oxidation of the C(=O)-H group with hydrogen peroxide | 370 | 364 | -63.8 |
| N#CC(O)CCC(=O)CC(=O)O = O=CCCC(=O)CC(=O)O + hydrogen cyanide, C#N | reverse of the addition of hydrogen cyanide to the carbonyl group | 47 | 1 | -0.1 |
| O=CCCC(O)(O)CC(=O)O = O=CCCC(=O)CC(=O)O + water, O | reverse of the hydration of the carbonyl group | 25 | -22 | 3.8 |
| CNC(=O)CC(=O)CCC=O + water, O = O=CCCC(=O)CC(=O)O + methylamine, CN | reverse of the condensation of the acid with methylamine | 38 | 36 | -6.3 |